Bonds broken and formed (calculated, isolated molecules, 298.15 K, bond dissociation enthalpies in kJ/mol, machine-learned potential, ±2 kJ/mol)

COC1CCCC1C=NO + methane (C) → CC1CCCC1C=NO + methanol (CO)
Broken: C-O in COC1CCCC1C=NO 356.5, C-H in methane (C) 438.0
Formed: C-C in CC1CCCC1C=NO 368.6, O-H in methanol (CO) 438.1
ΔH = 794.5 - 806.7 = -12.2 kJ/mol